# Geometry (computed, gas phase, Å, at the energy minimum)

## COC(=O)[C@H]1C=C1C(C)=O, C7H8O3

18
COC(=O)[C@H]1C=C1C(C)=O
C 1.810 -0.832 3.043
O 1.893 -0.625 1.629
C 0.718 -0.699 0.989
O -0.331 -0.939 1.531
C 0.885 -0.448 -0.472
C -0.121 -1.079 -1.404
C -0.265 0.189 -1.194
C -0.992 1.456 -1.374
C -2.246 1.380 -2.198
O -0.580 2.478 -0.871
H 1.430 -1.828 3.257
H 1.150 -0.095 3.492
H 2.822 -0.719 3.413
H 1.902 -0.275 -0.798
H -0.427 -2.008 -1.846
H -2.945 0.687 -1.731
H -2.012 0.991 -3.189
H -2.692 2.366 -2.278

Rotational constants (GHz): 2.985, 0.698, 0.651

## C#C[C@@H]1CC[C@@H](c2ccc(Cl)cc2)CC1, C14H15Cl

30
C#C[C@@H]1CC[C@@H](c2ccc(Cl)cc2)CC1
C 3.433 0.096 4.056
C 2.757 0.274 3.074
C 1.915 0.456 1.892
C 0.437 0.577 2.281
C -0.440 0.758 1.048
C -0.249 -0.388 0.051
C -1.139 -0.240 -1.157
C -2.110 -1.197 -1.446
C -2.941 -1.076 -2.554
C -2.796 0.022 -3.388
Cl -3.824 0.187 -4.773
C -1.838 0.993 -3.128
C -1.018 0.855 -2.016
C 1.229 -0.506 -0.334
C 2.111 -0.691 0.894
H 4.032 -0.055 4.919
H 2.215 1.389 1.402
H 0.306 1.410 2.971
H 0.145 -0.331 2.815
H -0.190 1.704 0.559
H -1.490 0.822 1.339
H -0.534 -1.317 0.557
H -2.221 -2.053 -0.793
H -3.692 -1.822 -2.770
H -1.741 1.841 -3.789
H -0.274 1.616 -1.820
H 1.363 -1.340 -1.025
H 1.533 0.399 -0.868
H 3.161 -0.753 0.608
H 1.860 -1.630 1.395

Rotational constants (GHz): 2.411, 0.183, 0.182

## NS(=O)(=O)C1(/C=N/O)CCC1, C5H10N2O3S

21
NS(=O)(=O)C1(/C=N/O)CCC1
N -1.210 -1.430 -1.778
S 0.369 -1.188 -1.404
O 0.907 -2.408 -0.886
O 0.971 -0.525 -2.518
C 0.283 -0.028 -0.055
C -0.338 -0.689 1.129
N -1.370 -0.177 1.671
O -1.763 -0.929 2.782
C 1.659 0.617 0.283
C 0.928 1.972 0.396
C -0.253 1.376 -0.404
H -1.519 -2.360 -1.538
H -1.407 -1.179 -2.735
H 0.124 -1.589 1.526
H -2.532 -0.448 3.098
H 2.324 0.580 -0.577
H 2.165 0.224 1.162
H 0.642 2.191 1.422
H 1.429 2.835 -0.034
H -1.262 1.592 -0.072
H -0.147 1.564 -1.470

Rotational constants (GHz): 1.339, 0.841, 0.645